Bond strengths (calculated, gas phase, 298.15 K, some bonds left out, ±0.5 kcal/mol)

**C1COC2OCCC2C1**

bond: radicals formed | bond dissociation enthalpy (kcal/mol)
- C-H: [CH]1CC2CCCOC2O1 + [H] (hydrogen atom) | 95.2
- C-H: [CH]1CCC2CCOC2O1 + [H] (hydrogen atom) | 96.2
- C-H: C1CO[C]2OCCC2C1 + [H] (hydrogen atom) | 96.8
- C-H: C1COC2OCC[C]2C1 + [H] (hydrogen atom) | 98.0
- C-H: [CH]1CCOC2OCCC12 + [H] (hydrogen atom) | 98.0
- C-H: [CH]1COC2OCCCC12 + [H] (hydrogen atom) | 98.5
- C-H: [CH]1COC2OCCC2C1 + [H] (hydrogen atom) | 99.6

**CN(CS)C(=O)CCO**

- C-S: [CH2]N(C)C(=O)CCO + [SH] (sulfanyl radical) | 68.1
- C-N: C[N]C(=O)CCO + [CH2]S | 85.8
- C-C: [CH2]C(=O)N(C)CS + [CH2]O | 86.5
- S-H: CN(C[S])C(=O)CCO + [H] (hydrogen atom) | 88.3
- C-C: CN([C]=O)CS + [CH2]CO | 90.0
- C-N: [CH3] (methyl radical) + O=C(CCO)[N]CS | 90.8
- C-H: [CH2]N(CS)C(=O)CCO + [H] (hydrogen atom) | 93.6
- C-N: C[N]CS + O=[C]CCO | 93.7
- C-H: CN([CH]S)C(=O)CCO + [H] (hydrogen atom) | 94.3
- C-H: CN(CS)C(=O)C[CH]O + [H] (hydrogen atom) | 94.8
- C-H: CN(CS)C(=O)[CH]CO + [H] (hydrogen atom) | 96.7
- C-O: [CH2]CC(=O)N(C)CS + [OH] (hydroxyl radical) | 97.3
- O-H: CN(CS)C(=O)CC[O] + [H] (hydrogen atom) | 108.0

**C#CC#N (cyanoacetylene)**

- C-H: [C]#CC#N + [H] (hydrogen atom) | 135.3
- C-C: [C]#C + [C]#N | 151.3

**NC(=O)CC(N)CF**

- C-C: [CH2]C(N)=O + N[CH]CF | 80.5
- C-C: N[CH]CC(N)=O + [CH2]F | 85.7
- C-N: NC(=O)C[CH]CF + [NH2] (amino radical) | 87.8
- C-C: N[C]=O + [CH2]C(N)CF | 89.3
- C-H: N[C](CF)CC(N)=O + [H] (hydrogen atom) | 91.5
- C-H: NC(=O)[CH]C(N)CF + [H] (hydrogen atom) | 96.5
- C-N: [NH2] (amino radical) + NC(CF)C[C]=O | 100.3
- C-H: NC(=O)CC(N)[CH]F + [H] (hydrogen atom) | 100.4
- N-H: [NH]C(CF)CC(N)=O + [H] (hydrogen atom) | 101.6
- C-F: [CH2]C(N)CC(N)=O + [F] (fluorine atom) | 114.0
- N-H: [NH]C(=O)CC(N)CF + [H] (hydrogen atom) | 114.2

**CSCC#CCC(=O)O**

- C-S: C[S] + [CH2]C#CCC(=O)O | 62.1
- C-S: [CH3] (methyl radical) + O=C(O)CC#CC[S] | 76.1
- C-C: [CH2]C#CCSC + O=[C]O | 79.7
- C-H: CS[CH]C#CCC(=O)O + [H] (hydrogen atom) | 82.3
- C-H: CSCC#C[CH]C(=O)O + [H] (hydrogen atom) | 84.6
- C-H: [CH2]SCC#CCC(=O)O + [H] (hydrogen atom) | 95.4
- C-O: CSCC#CC[C]=O + [OH] (hydroxyl radical) | 109.2
- O-H: CSCC#CCC([O])=O + [H] (hydrogen atom) | 109.7
- C-C: [CH2]SC + [C]#CCC(=O)O | 117.8
- C-C: [C]#CCSC + [CH2]C(=O)O | 119.4

**NCC1CC1C=O**

- C-N: [NH2] (amino radical) + [CH2]C1CC1C=O | 82.5
- C-H: NCC1CC1[C]=O + [H] (hydrogen atom) | 89.5
- C-H: N[CH]C1CC1C=O + [H] (hydrogen atom) | 89.7
- C-C: [CH2]N + O=CC1[CH]C1 | 92.4
- C-C: NCC1[CH]C1 + [CH]=O (formyl radical) | 95.3
- N-H: [NH]CC1CC1C=O + [H] (hydrogen atom) | 100.4
- C-H: NCC1C[C]1C=O + [H] (hydrogen atom) | 103.2
- C-H: NC[C]1CC1C=O + [H] (hydrogen atom) | 106.7
- C-H: NCC1[CH]C1C=O + [H] (hydrogen atom) | 109.6

**CS(=O)C1CCC1=O**

- C-S: C[S]=O + O=C1[CH]CC1 | 48.7
- C-S: [CH3] (methyl radical) + O=[S]C1CCC1=O | 55.7
- C-H: CS(=O)[C]1CCC1=O + [H] (hydrogen atom) | 93.4
- C-H: CS(=O)C1C[CH]C1=O + [H] (hydrogen atom) | 94.3
- C-H: CS(=O)C1[CH]CC1=O + [H] (hydrogen atom) | 100.7
- C-H: [CH2]S(=O)C1CCC1=O + [H] (hydrogen atom) | 102.1

**NC(=O)c1ccsn1**

- C-C: N[C]=O + [c]1ccsn1 | 102.1
- C-N: [NH2] (amino radical) + O=[C]c1ccsn1 | 104.1
- C-H: NC(=O)c1c[c]sn1 + [H] (hydrogen atom) | 117.6
- C-H: NC(=O)c1[c]csn1 + [H] (hydrogen atom) | 118.5